Relaxed molecules: calculated positions (Å); atoms in the order of the SMILES, hydrogens last

| atom | x (Å) | y (Å) | z (Å) |
| --- | --- | --- | --- |
| F1 | -4.301 | -1.077 | -2.153 |
| C2 | -3.761 | -2.151 | -1.556 |
| F3 | -4.198 | -3.230 | -2.184 |
| F4 | -4.254 | -2.167 | -0.307 |
| O5 | -2.431 | -2.145 | -1.589 |
| C6 | -1.791 | -1.034 | -0.907 |
| C7 | -1.208 | -1.515 | 0.407 |
| C8 | -0.436 | -0.386 | 1.083 |
| C9 | 0.658 | 0.173 | 0.177 |
| C10 | 1.418 | 1.297 | 0.847 |
| C11 | 2.706 | 1.830 | 0.177 |
| C12 | 3.318 | 1.990 | 1.585 |
| C13 | 2.264 | 0.988 | 2.105 |
| C14 | 0.055 | 0.627 | -1.150 |
| C15 | -0.723 | -0.492 | -1.834 |
| H16 | -2.541 | -0.262 | -0.722 |
| H17 | -0.539 | -2.353 | 0.196 |
| H18 | -2.006 | -1.883 | 1.050 |
| H19 | -0.005 | -0.740 | 2.021 |
| H20 | -1.126 | 0.425 | 1.342 |
| H21 | 1.371 | -0.635 | -0.031 |
| H22 | 0.739 | 2.129 | 1.056 |
| H23 | 3.201 | 1.030 | -0.378 |
| H24 | 2.634 | 2.711 | -0.458 |
| H25 | 4.368 | 1.741 | 1.716 |
| H26 | 3.138 | 2.988 | 1.980 |
| H27 | 2.642 | -0.035 | 2.065 |
| H28 | 1.822 | 1.167 | 3.082 |
| H29 | -0.616 | 1.472 | -0.956 |
| H30 | 0.838 | 0.995 | -1.814 |
| H31 | -1.187 | -0.142 | -2.756 |
| H32 | -0.051 | -1.312 | -2.096 |

SMILES: FC(F)(F)O[C@H]1CC[C@H](C2CCC2)CC1


| atom | x (Å) | y (Å) | z (Å) |
| --- | --- | --- | --- |
| C1 | -3.867 | -3.173 | -0.268 |
| C2 | -3.329 | -2.025 | 0.137 |
| C3 | -1.854 | -1.752 | 0.138 |
| O4 | -1.123 | -2.633 | -0.670 |
| O5 | -1.703 | -0.416 | -0.258 |
| C6 | -0.376 | 0.063 | -0.075 |
| C7 | -0.374 | 1.509 | -0.456 |
| C8 | 0.667 | 2.351 | -0.398 |
| C9 | 2.009 | 2.052 | 0.036 |
| C10 | 3.120 | 2.838 | 0.140 |
| C11 | 4.169 | 2.000 | 0.624 |
| C12 | 3.624 | 0.769 | 0.779 |
| O13 | 2.311 | 0.778 | 0.428 |
| H14 | -3.250 | -3.989 | -0.617 |
| H15 | -4.937 | -3.321 | -0.250 |
| H16 | -3.946 | -1.215 | 0.502 |
| H17 | -1.432 | -1.884 | 1.141 |
| H18 | -1.528 | -2.614 | -1.542 |
| H19 | -0.079 | -0.070 | 0.971 |
| H20 | 0.323 | -0.512 | -0.684 |
| H21 | -1.325 | 1.886 | -0.808 |
| H22 | 0.521 | 3.377 | -0.707 |
| H23 | 3.173 | 3.885 | -0.101 |
| H24 | 5.189 | 2.273 | 0.828 |
| H25 | 4.014 | -0.175 | 1.110 |

SMILES: C=C[C@@H](O)OC/C=C\c1ccco1